Enthalpies of isomers (computed, gas phase, 298.15 K):

**C6H8F2OS (±0.2 kcal/mol)**

{"isomer": "CS[C@H](C=O)/C=C/C(F)F", "relative_enthalpy_kcal_per_mol": 0.0}
{"isomer": "CS[C@H](C=O)/C=C\\C(F)F", "relative_enthalpy_kcal_per_mol": 1.5}

**C17H23NO3 (±0.3 kcal/mol)**

{"isomer": "CCO[C@H]1C[C@@H]2C[C@H](OCC)[C@@]21C(=O)Nc1ccccc1", "relative_enthalpy_kcal_per_mol": 0.0}
{"isomer": "CCO[C@@H]1C[C@H]2C[C@H](OCC)[C@]21C(=O)Nc1ccccc1", "relative_enthalpy_kcal_per_mol": 4.9}

**C8H10O3 (±0.5 kcal/mol)**

{"isomer": "CCc1ccc(C(=O)OC)o1", "relative_enthalpy_kcal_per_mol": 0.0}
{"isomer": "CCc1ccc(OC(C)=O)o1", "relative_enthalpy_kcal_per_mol": 1.2}
{"isomer": "CC(=O)Cc1ccc(CO)o1", "relative_enthalpy_kcal_per_mol": 10.3}
{"isomer": "COCOc1cccc(O)c1", "relative_enthalpy_kcal_per_mol": 10.6}
{"isomer": "OCCc1ccc([C@H]2CO2)o1", "relative_enthalpy_kcal_per_mol": 38.9}
{"isomer": "COCc1ccc([C@H]2CO2)o1", "relative_enthalpy_kcal_per_mol": 51.3}

**C9H14O3S (±0.2 kcal/mol)**

{"isomer": "COC/C=C/C=C/C=C/S(C)(=O)=O", "relative_enthalpy_kcal_per_mol": 0.0}
{"isomer": "COC/C=C/C=C\\C=C\\S(C)(=O)=O", "relative_enthalpy_kcal_per_mol": 1.5}
{"isomer": "COC/C=C/C=C/C=C\\S(C)(=O)=O", "relative_enthalpy_kcal_per_mol": 2.3}
{"isomer": "COC/C=C/C=C\\C=C/S(C)(=O)=O", "relative_enthalpy_kcal_per_mol": 4.0}

**C11H12N2OS (±0.2 kcal/mol)**

{"isomer": "C/N=C(\\Cc1ccc(C#N)cc1)[S@](C)=O", "relative_enthalpy_kcal_per_mol": 0.0}
{"isomer": "C/N=C(/Cc1ccc(C#N)cc1)[S@](C)=O", "relative_enthalpy_kcal_per_mol": 0.1}

**C9H19N (±0.2 kcal/mol)**

{"isomer": "CN(C)[C@H]1C[C@@H]1C(C)(C)C", "relative_enthalpy_kcal_per_mol": 0.0}
{"isomer": "CN(C)[C@H]1C[C@H]1C(C)(C)C", "relative_enthalpy_kcal_per_mol": 3.8}